**Conformers of C[C@H]1CC[C@@](Cl)(C=O)[C@@](C(=O)[N+](=O)[O-])(N(C)C)O1 (calculated, gas phase, atoms numbered as in the SMILES, hydrogens last, machine-learned potential, ±0.4 kJ/mol)**

conformer,shape,ΔE (kJ/mol)
1,C4-C5-C7-O8 4°; C5-C9-C10-O11 58°; C9-C10-N12-O13 -94°; C5-C9-N15-C16 -173°,0.0
2,C4-C5-C7-O8 10°; C5-C9-C10-O11 -9°; C9-C10-N12-O13 -105°; C5-C9-N15-C16 81°; C1 on C2 equatorial; Cl6 on C5 equatorial; C7 on C5 axial; C10 on C9 axial; N15 on C9 equatorial,1.2
3,C4-C5-C7-O8 -5°; C5-C9-C10-O11 62°; C9-C10-N12-O13 98°; C5-C9-N15-C16 -178°; C1 on C2 axial; Cl6 on C5 axial; C7 on C5 equatorial; C10 on C9 equatorial; N15 on C9 axial,1.9
4,C4-C5-C7-O8 6°; C5-C9-C10-O11 -104°; C9-C10-N12-O13 123°; C5-C9-N15-C16 -179°,2.0